# Bonds broken and formed, calculated (isolated molecules, 298.15 K, bond dissociation enthalpies in kJ/mol, from a machine-learned potential, ±2 kJ/mol)

CC(C)(C)c1csc(C2CC2)n1 + C -> Cc1csc(C2CC2)n1 + CC(C)C
Broken: C-C in CC(C)(C)c1csc(C2CC2)n1 434.3, C-H in C 438.0
Formed: C-C in Cc1csc(C2CC2)n1 446.1, C-H in CC(C)C 404.9
ΔH = 872.3 - 851.0 = 21.3 kJ/mol